# Enthalpies of homolysis of C1CCNC2CC2CC1, computed (gas phase, 298.15 K, from a machine-learned potential, ±0.5 kcal/mol)

bond: radicals formed, enthalpy of homolysis (kcal/mol)
C-H: [CH]1C2CCCCCNC12 + [H] (hydrogen atom), 108.7
C-H: C1CCNC2C[C]2CC1 + [H] (hydrogen atom), 106.3
C-H: C1CCN[C]2CC2CC1 + [H] (hydrogen atom), 98.6
C-H: [CH]1CCCNC2CC2C1 + [H] (hydrogen atom), 98.2
C-H: [CH]1CCCCNC2CC12 + [H] (hydrogen atom), 97.2
C-H: [CH]1CCCC2CC2NC1 + [H] (hydrogen atom), 96.8
C-H: [CH]1CCNC2CC2CC1 + [H] (hydrogen atom), 96.7
N-H: C1CC[N]C2CC2CC1 + [H] (hydrogen atom), 93.0
C-H: [CH]1CCCCC2CC2N1 + [H] (hydrogen atom), 91.4